Distorted molecules: calculated positions (Å) and forces (eV/Å, ±0.009); atoms in the order of the SMILES, hydrogens last

C#C[C@@H]1CC[C@@H]1c1ccc(C#N)cc1

Energy above the relaxed shape: 1.930 eV

atom x y z Fx Fy Fz
C1 -1.862 2.393 0.340 -0.012 -0.067 -0.040
C2 -1.963 1.337 -0.233 0.017 -0.002 0.043
C3 -2.075 0.047 -0.897 -0.700 -0.228 -0.213
C4 -3.023 -0.934 -0.151 -0.024 0.023 0.008
C5 -1.797 -1.506 0.589 0.229 0.188 0.310
C6 -0.911 -0.938 -0.538 -3.679 -0.550 -2.240
C7 0.312 -0.318 -0.466 5.763 -3.911 9.766
C8 1.161 -0.829 0.881 -0.828 1.365 -2.602
C9 2.440 -0.352 1.141 -1.630 -0.893 0.062
C10 3.021 0.570 0.273 0.026 0.863 -1.204
C11 4.339 1.071 0.536 -0.069 0.010 -0.059
N12 5.403 1.474 0.749 0.040 0.007 0.020
C13 2.321 1.010 -0.854 1.246 -0.190 1.176
C14 1.048 0.522 -1.101 -0.311 2.948 -4.315
H15 -1.772 3.327 0.837 -0.001 0.024 0.010
H16 -2.267 0.190 -1.958 -0.036 0.013 -0.011
H17 -3.814 -0.487 0.442 0.023 -0.030 0.020
H18 -3.444 -1.657 -0.847 0.003 0.002 -0.005
H19 -1.623 -0.969 1.521 -0.008 -0.007 0.022
H20 -1.762 -2.577 0.774 0.065 0.026 -0.047
H21 -0.847 -1.668 -1.348 -0.356 -0.193 -0.053
H22 0.712 -1.540 1.561 -0.126 0.003 -0.105
H23 2.985 -0.686 2.011 -0.014 -0.036 0.051
H24 2.776 1.729 -1.519 -0.092 -0.054 0.008
H25 0.503 0.873 -1.968 0.470 0.689 -0.601

OCc1ccc(-c2ccc(F)cc2)o1

Energy above the relaxed shape: 3.726 eV

atom x y z Fx Fy Fz
O1 2.660 3.175 0.685 -0.122 -0.038 0.015
C2 1.267 3.380 0.880 -0.022 0.032 0.404
C3 0.534 2.126 1.176 4.946 4.341 -8.739
C4 -0.049 1.476 1.993 -3.056 7.311 20.104
C5 -0.572 0.334 1.914 -2.641 -7.536 -3.040
C6 -0.230 0.141 0.609 0.023 -1.293 -1.901
C7 -0.440 -0.954 -0.327 0.055 0.023 -0.159
C8 -0.053 -0.840 -1.664 0.010 -0.047 -0.054
C9 -0.255 -1.887 -2.554 0.020 0.043 -0.022
C10 -0.851 -3.045 -2.092 -0.026 -0.033 0.012
F11 -1.050 -4.060 -2.948 0.003 0.012 0.013
C12 -1.250 -3.193 -0.775 0.009 0.011 0.004
C13 -1.039 -2.142 0.104 0.014 0.038 -0.017
O14 0.444 1.234 0.146 0.429 -1.453 -3.425
H15 2.765 2.541 -0.028 0.004 -0.003 -0.008
H16 0.827 3.870 0.008 -0.026 -0.085 0.027
H17 1.173 4.049 1.732 -0.008 0.006 -0.009
H18 -0.145 2.107 3.236 0.270 -1.712 -3.445
H19 -1.119 -0.351 2.538 0.143 0.422 0.206
H20 0.410 0.073 -2.008 -0.011 -0.005 0.011
H21 0.040 -1.813 -3.590 -0.003 -0.004 0.002
H22 -1.710 -4.115 -0.455 -0.007 -0.014 0.005
H23 -1.339 -2.249 1.137 -0.006 -0.011 0.015

CO/C=C\C=C\c1ccncc1

Energy above the relaxed shape: 10.663 eV

atom x y z Fx Fy Fz
C1 -1.818 2.194 -3.844 -2.208 -6.818 2.305
O2 -1.291 1.503 -2.517 0.131 4.638 -2.010
C3 -0.494 2.515 -2.013 5.173 -3.753 2.087
C4 0.531 1.774 -0.875 -2.743 8.592 -6.664
C5 0.266 0.736 -0.146 -5.557 -5.634 -2.729
C6 0.990 0.209 0.804 0.859 -1.672 5.004
C7 0.636 -1.101 1.682 14.470 14.027 1.842
C8 1.569 -1.271 2.797 -1.805 4.148 -5.635
C9 1.482 -2.243 3.534 -3.077 -9.007 3.535
N10 0.397 -3.164 3.140 5.527 -2.884 7.346
C11 -0.220 -3.149 2.112 -3.760 5.070 -2.752
C12 -0.280 -1.777 1.503 -10.801 -12.895 -2.858
H13 -2.620 1.337 -3.848 0.724 1.872 -1.271
H14 -1.074 1.846 -4.573 -0.294 1.629 -0.004
H15 -2.382 3.076 -3.606 0.838 0.839 -0.442
H16 0.109 3.346 -2.797 -1.986 -2.442 2.259
H17 1.174 2.599 -0.752 1.517 0.245 1.156
H18 -0.746 0.052 -0.828 2.906 1.652 2.572
H19 1.675 0.965 1.290 -0.282 -1.257 -0.488
H20 2.287 -0.612 2.772 3.844 3.406 0.456
H21 2.103 -2.724 4.301 -0.324 0.986 -0.224
H22 -1.059 -3.766 1.985 -0.670 -1.432 -0.576
H23 -0.808 -1.748 0.654 -2.482 0.690 -2.912

CO/C(CC(=O)O)=N/CC(F)(F)F

Energy above the relaxed shape: 1.083 eV

atom x y z Fx Fy Fz
C1 2.883 -0.401 -0.540 -2.969 -2.077 0.762
O2 1.912 -0.581 0.606 1.584 0.136 -1.184
C3 0.635 -0.358 0.338 -0.441 1.982 -3.074
C4 -0.184 -0.413 1.596 1.298 -2.308 -0.558
C5 -0.587 0.853 2.129 -1.511 -1.350 3.215
O6 -0.629 1.863 1.564 -0.015 3.526 -1.720
O7 -1.040 0.720 3.458 0.372 0.949 -1.436
N8 0.266 0.027 -0.882 1.703 -1.507 3.732
C9 -1.104 0.297 -1.069 -1.009 -3.440 0.829
C10 -1.511 -0.321 -2.366 -0.975 1.000 -1.487
F11 -1.441 -1.664 -2.486 0.353 1.006 0.439
F12 -0.890 0.269 -3.374 1.950 -0.476 -0.724
F13 -2.758 0.046 -2.650 -1.840 -0.570 0.778
H14 3.804 -0.659 -0.153 1.744 -0.326 0.896
H15 2.818 0.532 -0.962 -0.134 2.482 -0.343
H16 2.598 -1.060 -1.348 -0.108 -0.487 0.062
H17 -1.044 -1.040 1.406 -0.323 -0.166 0.340
H18 0.439 -0.854 2.373 -0.155 -0.503 -0.122
H19 -1.346 1.634 3.640 0.135 -0.693 0.200
H20 -1.852 -0.139 -0.344 0.858 0.338 -0.205
H21 -1.277 1.306 -1.098 -0.518 2.486 -0.399

CCBc1ccc([N+](=O)[O-])cc1

Energy above the relaxed shape: 9.463 eV

atom x y z Fx Fy Fz
C1 2.589 0.429 -2.985 2.361 -3.022 4.486
C2 1.443 -0.146 -2.124 -3.862 30.416 3.201
B3 1.360 0.661 -0.771 -5.691 -6.385 -2.274
C4 0.192 0.408 0.183 -3.573 -2.449 2.111
C5 -0.888 -0.575 -0.052 4.507 -0.223 -6.347
C6 -1.878 -0.916 0.767 -0.688 -1.666 -0.622
C7 -1.721 -0.220 1.877 -7.711 -4.708 3.302
N8 -2.920 -0.697 2.866 1.301 3.313 3.204
O9 -3.688 -1.562 2.600 -0.648 -1.423 -1.317
O10 -2.990 -0.076 3.971 0.586 -0.638 -1.885
C11 -0.919 0.667 2.335 -0.270 -3.045 -2.391
C12 0.023 0.906 1.501 -0.186 -4.977 -7.235
H13 2.551 1.363 -3.217 -0.783 6.407 -0.329
H14 2.591 0.115 -3.948 0.492 -2.463 -2.712
H15 3.594 0.356 -2.409 -1.437 -0.422 -1.387
H16 1.615 -0.881 -2.232 5.594 -30.084 -2.782
H17 0.624 0.134 -2.708 -2.005 0.036 -0.584
H18 2.016 1.336 -0.474 5.738 5.715 2.148
H19 -0.752 -1.100 -1.083 -0.598 0.831 1.809
H20 -2.656 -1.712 0.716 0.861 0.914 -0.415
H21 -1.193 1.139 3.088 -1.461 4.224 7.012
H22 0.476 1.626 1.757 7.475 9.652 3.008

O=C(C[N+](=O)[O-])[C@@H](O)c1ccc(C(F)(F)F)cc1

Energy above the relaxed shape: 10.399 eV

atom x y z Fx Fy Fz
O1 0.642 -3.037 2.228 0.283 0.166 -1.185
C2 0.070 -2.254 1.517 -4.239 1.365 0.725
C3 -0.845 -2.529 0.267 5.039 -7.300 -0.762
N4 -2.159 -2.135 0.060 9.660 -6.488 28.256
O5 -2.635 -1.787 -0.735 -13.004 10.688 -34.009
O6 -2.841 -1.994 1.083 0.501 -1.866 6.594
C7 -0.206 -0.814 1.949 2.424 3.596 1.231
O8 0.865 -0.412 2.933 -0.409 -5.210 0.178
C9 -0.090 0.270 0.901 8.821 -0.323 -3.765
C10 1.509 0.448 0.289 -2.137 0.299 -0.543
C11 1.824 1.176 -0.903 -10.233 -1.916 4.707
C12 0.525 1.815 -1.507 5.794 -2.035 -0.411
C13 0.989 2.613 -2.636 -4.963 2.631 -0.883
F14 1.956 2.289 -3.368 2.641 -1.691 -1.138
F15 1.266 3.765 -2.055 0.727 1.852 0.012
F16 -0.053 2.895 -3.567 0.809 -0.404 1.248
C17 -0.698 1.767 -0.993 -2.268 1.647 -4.376
C18 -0.853 0.998 0.092 -5.307 -3.033 5.070
H19 -0.995 -3.840 0.214 0.789 3.761 0.058
H20 -0.178 -2.252 -0.562 -0.683 -0.085 -0.268
H21 -1.186 -0.551 2.347 -0.281 -1.421 0.579
H22 1.193 -1.441 3.229 -1.083 4.148 -0.799
H23 2.305 -0.034 0.839 0.026 0.025 0.169
H24 2.755 1.396 -1.064 4.931 1.257 -1.767
H25 -1.653 2.124 -1.683 2.697 -0.684 2.215
H26 -1.846 0.762 0.536 -0.532 1.020 -1.135

CS/C=C/[C@@H](O)c1ccc(C)cc1

Energy above the relaxed shape: 2.202 eV

atom x y z Fx Fy Fz
C1 -4.331 -0.473 -3.144 -4.030 -0.345 -0.909
S2 -2.960 0.529 -2.874 1.634 1.122 0.337
C3 -2.518 -0.012 -1.270 0.311 2.036 -0.714
C4 -1.870 0.702 -0.359 0.563 1.738 -2.371
C5 -1.293 0.178 0.834 1.005 -0.230 4.275
O6 -1.771 -1.145 1.052 1.675 -2.695 2.679
C7 0.225 0.216 0.936 -1.275 -3.378 -5.743
C8 0.976 -0.506 -0.083 -1.302 1.069 2.092
C9 2.317 -0.547 0.009 3.185 -0.676 -1.149
C10 3.088 0.123 0.975 -3.022 1.264 1.180
C11 4.545 0.143 0.948 0.510 3.599 4.904
C12 2.314 0.847 1.941 2.404 -1.438 -1.710
C13 0.937 0.814 1.835 0.399 4.075 5.663
H14 -4.825 -0.159 -4.185 1.331 -0.873 2.057
H15 -4.088 -1.578 -3.136 -0.523 1.293 0.025
H16 -5.178 -0.165 -2.382 1.604 -1.110 -1.315
H17 -2.673 -0.994 -1.060 -0.753 -2.775 0.452
H18 -1.515 1.713 -0.615 -0.509 -0.295 0.246
H19 -1.603 0.847 1.700 -0.056 -0.616 -0.685
H20 -1.214 -1.720 1.815 -2.029 2.968 -3.159
H21 0.510 -1.054 -0.841 -0.912 -0.553 -0.984
H22 2.943 -1.095 -0.747 -0.980 0.376 0.563
H23 4.927 -0.603 0.404 1.689 -2.678 -2.052
H24 4.946 1.148 0.660 -0.350 -0.904 -0.204
H25 4.922 0.074 2.085 -0.589 -0.190 -2.454
H26 2.877 1.368 2.709 -0.511 0.107 0.101
H27 0.401 1.420 2.646 0.533 -0.889 -1.129

O=C(/C=C\Cl)COC(F)(F)F

Energy above the relaxed shape: 2.874 eV

atom x y z Fx Fy Fz
O1 -2.117 1.120 0.857 3.897 -2.840 -2.024
C2 -1.101 0.413 0.509 -0.472 1.741 2.292
C3 -0.410 -0.659 1.397 -8.375 4.419 2.388
C4 -1.092 -1.081 2.493 3.579 -1.927 0.850
Cl5 -2.323 -0.374 3.305 -1.809 1.016 0.651
C6 -0.206 0.665 -0.772 -4.532 6.460 3.097
O7 0.875 -0.059 -0.693 5.042 -1.575 -4.500
C8 1.712 0.172 -1.957 -1.742 -3.131 1.328
F9 2.055 1.415 -2.068 1.134 -0.232 0.670
F10 2.719 -0.782 -1.797 -1.895 2.858 -0.809
F11 1.008 -0.071 -3.119 1.053 -0.444 2.155
H12 0.270 -1.164 0.977 5.181 -3.737 -2.501
H13 -0.654 -1.887 3.182 -0.504 0.907 -1.595
H14 0.041 1.894 -0.671 -0.721 -3.029 -0.430
H15 -0.957 0.564 -1.520 0.163 -0.486 -1.573